# Conformers (computed, gas phase, atoms numbered as in the SMILES, hydrogens last, ±0.4 kJ/mol)

## N#Cc1ccc(C(=O)CCC(=O)C(N)=O)cc1

| conformer | shape | relative energy (kJ/mol) |
| --- | --- | --- |
| 1 | C5-C6-C7-O8 1°; C6-C7-C9-C10 175°; C7-C9-C10-C11 -68°; C9-C10-C11-O12 -12°; C10-C11-C13-N14 -177° | 0.00 |
| 2 | C5-C6-C7-O8 -174°; C6-C7-C9-C10 173°; C7-C9-C10-C11 46°; C9-C10-C11-O12 -145°; C10-C11-C13-N14 -173° | 3.63 |
| 3 | C5-C6-C7-O8 1°; C6-C7-C9-C10 179°; C7-C9-C10-C11 179°; C9-C10-C11-O12 1°; C10-C11-C13-N14 180° | 4.88 |

## C=C[C@H](N/C=C\CF)c1ccco1

| conformer | shape | relative energy (kJ/mol) |
| --- | --- | --- |
| 1 | C1-C2-C3-N4 -10°; C2-C3-N4-C5 161°; C3-N4-C5-C6 158°; C5-C6-C7-F8 -57°; C2-C3-C9-C10 121° | 0.00 |
| 2 | C1-C2-C3-N4 -122°; C2-C3-N4-C5 171°; C3-N4-C5-C6 -165°; C5-C6-C7-F8 59°; C2-C3-C9-C10 100° | 3.42 |
| 3 | C1-C2-C3-N4 -115°; C2-C3-N4-C5 -176°; C3-N4-C5-C6 -160°; C5-C6-C7-F8 57°; C2-C3-C9-C10 -120° | 4.82 |
| 4 | C1-C2-C3-N4 -12°; C2-C3-N4-C5 167°; C3-N4-C5-C6 144°; C5-C6-C7-F8 -126°; C2-C3-C9-C10 -117° | 8.35 |
| 5 | C1-C2-C3-N4 -9°; C2-C3-N4-C5 166°; C3-N4-C5-C6 -48°; C5-C6-C7-F8 90°; C2-C3-C9-C10 -127° | 11.51 |

## N#CNS(=O)(=O)c1nnccc1C(N)=O

| conformer | shape | relative energy (kJ/mol) |
| --- | --- | --- |
| 1 | C2-N3-S4-O5 -40°; N3-S4-C7-N8 -110°; C11-C12-C13-N14 -58°; C12-C13-N14-H19 -19°; hydrogen bond N3-H···O15 1.93 Å | 0.00 |
| 2 | C2-N3-S4-O5 -41°; N3-S4-C7-N8 10°; C11-C12-C13-N14 -147°; C12-C13-N14-H19 -179°; hydrogen bond N14-H···O5 1.94 Å | 0.20 |
| 3 | C2-N3-S4-O5 -52°; N3-S4-C7-N8 68°; C11-C12-C13-N14 -98°; C12-C13-N14-H19 -174° | 2.52 |
| 4 | C2-N3-S4-O5 -46°; N3-S4-C7-N8 -131°; C11-C12-C13-N14 -151°; C12-C13-N14-H19 16°; hydrogen bond N14-H···O6 2.00 Å | 13.83 |

## NC(=O)[C@H]1CCC[C@]2(N)[C@H]1O[C@H]2CCCc1cnccn1

| conformer | shape | relative energy (kJ/mol) |
| --- | --- | --- |
| 1 | H22-N1-C2-O3 -5°; N1-C2-C4-C5 -117°; C7-C8-N9-H31 -43°; O11-C12-C13-C14 -81°; C12-C13-C14-C15 53°; hydrogen bond N1-H···O11 2.00 Å | 0.00 |
| 2 | H22-N1-C2-O3 -177°; N1-C2-C4-C5 -88°; C7-C8-N9-H31 158°; O11-C12-C13-C14 -178°; C12-C13-C14-C15 -174°; hydrogen bond N1-H···O11 2.07 Å | 2.51 |
| 3 | H22-N1-C2-O3 -5°; N1-C2-C4-C5 -89°; C7-C8-N9-H31 171°; O11-C12-C13-C14 -69°; C12-C13-C14-C15 177°; hydrogen bond N1-H···O11 2.08 Å | 6.33 |
| 4 | H22-N1-C2-O3 -175°; N1-C2-C4-C5 -90°; C7-C8-N9-H31 169°; O11-C12-C13-C14 -67°; C12-C13-C14-C15 177°; hydrogen bond N1-H···O11 2.06 Å | 7.25 |
| 5 | H22-N1-C2-O3 -7°; N1-C2-C4-C5 -111°; C7-C8-N9-H31 176°; O11-C12-C13-C14 -176°; C12-C13-C14-C15 63°; hydrogen bond N1-H···O11 1.96 Å | 8.59 |